Electron affinities of radicals (computed, gas phase, 298.15 K, from a machine-learned potential, ±0.02 eV)

radical: anion; electron affinity (eV)
[CH2]C(=O)Nc1ccc2ccc(S)nc2c1: [CH2-]C(=O)Nc1ccc2ccc(S)nc2c1; 2.237
CC(=O)[N]c1ccc2ccc(S)nc2c1: CC(=O)[N-]c1ccc2ccc(S)nc2c1; 2.960
CC(=O)Nc1ccc2ccc([S])nc2c1: CC(=O)Nc1ccc2ccc([S-])nc2c1; 2.903
CN(C)[CH]C(=O)OCC(F)(F)F: CN(C)[CH-]C(=O)OCC(F)(F)F; 1.494
CC1S[C](C(=O)Nc2ccncn2)CC1Cl: CC1S[C-](C(=O)Nc2ccncn2)CC1Cl; 2.230
CC1SC(C(=O)[N]c2ccncn2)CC1Cl: CC1SC(C(=O)[N-]c2ccncn2)CC1Cl; 3.759
COCC([O])CC(=O)CCC(=O)O: COCC([O-])CC(=O)CCC(=O)O; 2.891
COCC(O)[CH]C(=O)CCC(=O)O: COCC(O)[CH-]C(=O)CCC(=O)O; 2.418
COCC(O)CC(=O)[CH]CC(=O)O: COCC(O)CC(=O)[CH-]CC(=O)O; 3.145
COCC(O)CC(=O)C[CH]C(=O)O: COCC(O)CC(=O)C[CH-]C(=O)O; 2.493
COCC(O)CC(=O)CCC([O])=O: COCC(O)CC(=O)CCC(=O)[O-]; 3.987